# Computed conformers of CC(=O)/C=C(\O)CCN (isolated molecules, atoms numbered as in the SMILES, hydrogens last, machine-learned potential, ±0.4 kJ/mol)

{"conformer": "1", "shape": "C1-C2-C4-C5 179°; C4-C5-O6-H14 -1°; C4-C5-C7-C8 -122°; C5-C7-C8-N9 59°; C7-C8-N9-H19 -63°; hydrogen bond O6-H···O3 1.64 Å", "energy_above_the_lowest_kj_per_mol": 0.00}
{"conformer": "2", "shape": "C1-C2-C4-C5 179°; C4-C5-O6-H14 0°; C4-C5-C7-C8 -111°; C5-C7-C8-N9 -72°; C7-C8-N9-H19 54°; hydrogen bond O6-H···O3 1.63 Å", "energy_above_the_lowest_kj_per_mol": 1.91}
{"conformer": "3", "shape": "C1-C2-C4-C5 -180°; C4-C5-O6-H14 0°; C4-C5-C7-C8 -113°; C5-C7-C8-N9 -179°; C7-C8-N9-H19 -174°; hydrogen bond O6-H···O3 1.65 Å", "energy_above_the_lowest_kj_per_mol": 2.09}
{"conformer": "4", "shape": "C1-C2-C4-C5 -180°; C4-C5-O6-H14 0°; C4-C5-C7-C8 -116°; C5-C7-C8-N9 -179°; C7-C8-N9-H19 174°; hydrogen bond O6-H···O3 1.65 Å", "energy_above_the_lowest_kj_per_mol": 2.54}
{"conformer": "5", "shape": "C1-C2-C4-C5 -180°; C4-C5-O6-H14 1°; C4-C5-C7-C8 16°; C5-C7-C8-N9 66°; C7-C8-N9-H19 65°; hydrogen bond O6-H···O3 1.64 Å", "energy_above_the_lowest_kj_per_mol": 3.77}